# Conformers, calculated (gas phase, atoms numbered as in the SMILES, hydrogens last, ±0.4 kJ/mol)

## C=C[C@@H](CO)S/C=C/C(=C)C

{"conformer": "1", "shape": "C1-C2-C3-C4 -8°; C2-C3-C4-O5 -175°; C3-C4-O5-H18 -53°; C2-C3-S6-C7 -62°; C3-S6-C7-C8 -145°", "delta_e_kj_per_mol": 0.00}
{"conformer": "2", "shape": "C1-C2-C3-C4 126°; C2-C3-C4-O5 -173°; C3-C4-O5-H18 -52°; C2-C3-S6-C7 73°; C3-S6-C7-C8 148°", "delta_e_kj_per_mol": 3.48}
{"conformer": "3", "shape": "C1-C2-C3-C4 133°; C2-C3-C4-O5 61°; C3-C4-O5-H18 54°; C2-C3-S6-C7 176°; C3-S6-C7-C8 143°", "delta_e_kj_per_mol": 5.30}
{"conformer": "4", "shape": "C1-C2-C3-C4 116°; C2-C3-C4-O5 -65°; C3-C4-O5-H18 55°; C2-C3-S6-C7 63°; C3-S6-C7-C8 179°", "delta_e_kj_per_mol": 5.59}
{"conformer": "5", "shape": "C1-C2-C3-C4 117°; C2-C3-C4-O5 -177°; C3-C4-O5-H18 -50°; C2-C3-S6-C7 -61°; C3-S6-C7-C8 178°", "delta_e_kj_per_mol": 7.39}

## C=C[C@@H](CO)S/C=C\C(=C)C

{"conformer": "1", "shape": "C1-C2-C3-C4 123°; C2-C3-C4-O5 -173°; C3-C4-O5-H18 -51°; C2-C3-S6-C7 72°; C3-S6-C7-C8 175°", "delta_e_kj_per_mol": 0.00}
{"conformer": "2", "shape": "C1-C2-C3-C4 115°; C2-C3-C4-O5 -65°; C3-C4-O5-H18 55°; C2-C3-S6-C7 63°; C3-S6-C7-C8 173°", "delta_e_kj_per_mol": 0.45}
{"conformer": "3", "shape": "C1-C2-C3-C4 129°; C2-C3-C4-O5 60°; C3-C4-O5-H18 56°; C2-C3-S6-C7 170°; C3-S6-C7-C8 166°", "delta_e_kj_per_mol": 2.53}
{"conformer": "4", "shape": "C1-C2-C3-C4 131°; C2-C3-C4-O5 61°; C3-C4-O5-H18 56°; C2-C3-S6-C7 173°; C3-S6-C7-C8 152°", "delta_e_kj_per_mol": 3.10}

## C=C(C)[C@@H]1OCOO1

{"conformer": "1", "shape": "C1-C2-C4-O5 -125°", "delta_e_kj_per_mol": 0.00}
{"conformer": "2", "shape": "C1-C2-C4-O5 -2°", "delta_e_kj_per_mol": 4.72}
{"conformer": "3", "shape": "C1-C2-C4-O5 116°", "delta_e_kj_per_mol": 8.16}